# Computed bond dissociation enthalpies of N#Cc1ccc(CCN=O)cc1 (isolated molecules, 298.15 K, machine-learned potential, ±0.5 kcal/mol)

bond: radicals formed; bond dissociation enthalpy (kcal/mol)
C-C: [C]#N + O=NCCc1cc[c]cc1; 133.9
C-C: N#Cc1cc[c]cc1 + [CH2]CN=O; 102.0
C-C: [CH2]c1ccc(C#N)cc1 + [CH2]N=O; 47.1
C-N: [CH2]Cc1ccc(C#N)cc1 + [N]=O; 40.0
C-H: N#Cc1[c]cc(CCN=O)cc1 + [H]; 114.5
C-H: N#Cc1c[c]c(CCN=O)cc1 + [H]; 113.2
C-H: N#Cc1ccc([CH]CN=O)cc1 + [H]; 87.1
C-H: N#Cc1ccc(C[CH]N=O)cc1 + [H]; 69.8